Computed enthalpies of isomers (gas phase, 298.15 K)

**C11H14O2 (±2 kJ/mol)**

isomer: enthalpy above the lowest of these (kJ/mol)
CCCC(=O)c1cccc(OC)c1: 0.0
OC[C@@H]1C[C@@H](c2ccccc2)CO1: 10.2
COCCC(=O)c1ccc(C)cc1: 10.7
CC[C@@H](C=O)c1ccc(OC)cc1: 30.2
COCC(=O)CCc1ccccc1: 31.2
COc1ccc(CCCC=O)cc1: 32.7
C=C(C)[C@H]1C=C[C@@H](C(=O)OC)C=C1: 85.2
C=C[C@@H](OC/C=C\C#CC)C(C)=O: 279.1

**C13H11ClO (±1 kJ/mol)**

Clc1ccc([C@@H]2C[C@H]2c2ccco2)cc1: 0.0
Clc1ccc([C@@H]2C[C@@H]2c2ccco2)cc1: 0.5

**C13H17NO2 (±3 kJ/mol)**

CC(C)(C)[C@@H](C=O)NC(=O)c1ccccc1: 0.0
C=C(C)COC(=N)Cc1ccc(OC)cc1: 154.1
O/N=C/c1ccccc1OC1CCCCC1: 191.0
O=[N+]([O-])[C@@H]1CCC[C@H](Cc2ccccc2)C1: 242.4

**C9H7F3N2O2 (±1.1 kJ/mol)**

O=C1N[C@@H](c2ccncc2)[C@@H]1OC(F)(F)F: 0.0
O=C1N[C@@H](c2ccncc2)[C@H]1OC(F)(F)F: 3.0

**C5H9F3N2O (±0.9 kJ/mol)**

CN(/C=C\N)COC(F)(F)F: 0.0
CN(/C=C/N)COC(F)(F)F: 8.6

**C8H12O4S (±1 kJ/mol)**

C=C(CO/C=C\CC(=O)O)[S@@](C)=O: 0.0
C=C(CO/C=C/CC(=O)O)[S@@](C)=O: 6.5